**Computed effects of one substituent (isolated molecules, 298.15 K, machine-learned potential, ±2 kJ/mol)**

Bond dissociation enthalpy

substituent          molecule                product                          bond dissociation enthalpy (kJ/mol)
chloro               C=CCC(=O)CCl            C=CCC(=O)[CH]Cl + [H]            375
diazomethyl          C=CCC(=O)CC=[N+]=[N-]   C=CCC(=O)[CH]C=[N+]=[N-] + [H]   307
trifluoromethyl      C=CCC(=O)CC(F)(F)F      C=CCC(=O)[CH]C(F)(F)F + [H]      410
acetoxy              C=CCC(=O)COC(C)=O       C=CCC(=O)[CH]OC(C)=O + [H]       378
phenyl               C=CCC(=O)Cc1ccccc1      C=CCC(=O)[CH]c1ccccc1 + [H]      351
H                    C=CCC(C)=O              [CH2]C(=O)CC=C + [H]             402
bromo                C=CCC(=O)CBr            C=CCC(=O)[CH]Br + [H]            382
ethynyl              C#CCC(=O)CC=C           C#C[CH]C(=O)CC=C + [H]           352
hydroperoxy          C=CCC(=O)COO            C=CCC(=O)[CH]OO + [H]            355
carbamoyl            C=CCC(=O)CC(N)=O        C=CCC(=O)[CH]C(N)=O + [H]        381
amino                C=CCC(=O)CN             C=CCC(=O)[CH]N + [H]             319
methylthio           C=CCC(=O)CSC            C=CCC(=O)[CH]SC + [H]            353
methylsulfonyl       C=CCC(=O)CS(C)(=O)=O    C=CCC(=O)[CH]S(C)(=O)=O + [H]    416
formyl               C=CCC(=O)CC=O           C=CCC(=O)[CH]C=O + [H]           374
methyl               C=CCC(=O)CC             C=CCC(=O)[CH]C + [H]             382
methoxycarbonyl      C=CCC(=O)CC(=O)OC       C=CCC(=O)[CH]C(=O)OC + [H]       388
carboxy              C=CCC(=O)CC(=O)O        C=CCC(=O)[CH]C(=O)O + [H]        382
hydroxymethyl        C=CCC(=O)CCO            C=CCC(=O)[CH]CO + [H]            393
cyclopropyl          C=CCC(=O)CC1CC1         C=CCC(=O)[CH]C1CC1 + [H]         367
benzyl               C=CCC(=O)CCc1ccccc1     C=CCC(=O)[CH]Cc1ccccc1 + [H]     386
dimethylamino        C=CCC(=O)CN(C)C         C=CCC(=O)[CH]N(C)C + [H]         325
ethyl                C=CCC(=O)CCC            C=CCC(=O)[CH]CC + [H]            385
tert-butyl           C=CCC(=O)CC(C)(C)C      C=CCC(=O)[CH]C(C)(C)C + [H]      386
fluoro               C=CCC(=O)CF             C=CCC(=O)[CH]F + [H]             381
2-thienyl            C=CCC(=O)Cc1cccs1       C=CCC(=O)[CH]c1cccs1 + [H]       335
acetamido            C=CCC(=O)CNC(C)=O       C=CCC(=O)[CH]NC(C)=O + [H]       339
isopropyl            C=CCC(=O)CC(C)C         C=CCC(=O)[CH]C(C)C + [H]         385
nitro                C=CCC(=O)C[N+](=O)[O-]  C=CCC(=O)[CH][N+](=O)[O-] + [H]  400
methoxy              C=CCC(=O)COC            C=CCC(=O)[CH]OC + [H]            352
acetyl               C=CCC(=O)CC(C)=O        C=CCC(=O)[CH]C(C)=O + [H]        384
aminomethyl          C=CCC(=O)CCN            C=CCC(=O)[CH]CN + [H]            392
vinyl                C=CCC(=O)CC=C           C=C[CH]C(=O)CC=C + [H]           336
dimethoxyphosphoryl  C=CCC(=O)CP(=O)(OC)OC   C=CCC(=O)[CH]P(=O)(OC)OC + [H]   406
cyano                C=CCC(=O)CC#N           C=CCC(=O)[CH]C#N + [H]           377
mercapto             C=CCC(=O)CS             C=CCC(=O)[CH]S + [H]             341
hydroxy              C=CCC(=O)CO             C=CCC(=O)[CH]O + [H]             338

substituent      molecule                                 product                                          bond dissociation enthalpy (kJ/mol)
cyano            CS(=O)(=O)c1cccc(NC(=O)CC#N)c1           CS(=O)(=O)c1c[c]cc(NC(=O)CC#N)c1 + [H]           474
nitro            CS(=O)(=O)c1cccc(NC(=O)C[N+](=O)[O-])c1  CS(=O)(=O)c1c[c]cc(NC(=O)C[N+](=O)[O-])c1 + [H]  474
mercapto         CS(=O)(=O)c1cccc(NC(=O)CS)c1             CS(=O)(=O)c1c[c]cc(NC(=O)CS)c1 + [H]             473
acetyl           CC(=O)CC(=O)Nc1cccc(S(C)(=O)=O)c1        CC(=O)CC(=O)Nc1c[c]cc(S(C)(=O)=O)c1 + [H]        473
formyl           CS(=O)(=O)c1cccc(NC(=O)CC=O)c1           CS(=O)(=O)c1c[c]cc(NC(=O)CC=O)c1 + [H]           473
hydroxy          CS(=O)(=O)c1cccc(NC(=O)CO)c1             CS(=O)(=O)c1c[c]cc(NC(=O)CO)c1 + [H]             472
acetamido        CC(=O)NCC(=O)Nc1cccc(S(C)(=O)=O)c1       CC(=O)NCC(=O)Nc1c[c]cc(S(C)(=O)=O)c1 + [H]       472
methylsulfonyl   CS(=O)(=O)CC(=O)Nc1cccc(S(C)(=O)=O)c1    CS(=O)(=O)CC(=O)Nc1c[c]cc(S(C)(=O)=O)c1 + [H]    474
carbamoyl        CS(=O)(=O)c1cccc(NC(=O)CC(N)=O)c1        CS(=O)(=O)c1c[c]cc(NC(=O)CC(N)=O)c1 + [H]        473
vinyl            C=CCC(=O)Nc1cccc(S(C)(=O)=O)c1           C=CCC(=O)Nc1c[c]cc(S(C)(=O)=O)c1 + [H]           473
aminomethyl      CS(=O)(=O)c1cccc(NC(=O)CCN)c1            CS(=O)(=O)c1c[c]cc(NC(=O)CCN)c1 + [H]            472
hydroxymethyl    CS(=O)(=O)c1cccc(NC(=O)CCO)c1            CS(=O)(=O)c1c[c]cc(NC(=O)CCO)c1 + [H]            472
isopropyl        CC(C)CC(=O)Nc1cccc(S(C)(=O)=O)c1         CC(C)CC(=O)Nc1c[c]cc(S(C)(=O)=O)c1 + [H]         473
fluoro           CS(=O)(=O)c1cccc(NC(=O)CF)c1             CS(=O)(=O)c1c[c]cc(NC(=O)CF)c1 + [H]             474
methylthio       CSCC(=O)Nc1cccc(S(C)(=O)=O)c1            CSCC(=O)Nc1c[c]cc(S(C)(=O)=O)c1 + [H]            473
acetoxy          CC(=O)OCC(=O)Nc1cccc(S(C)(=O)=O)c1       CC(=O)OCC(=O)Nc1c[c]cc(S(C)(=O)=O)c1 + [H]       473
methyl           CCC(=O)Nc1cccc(S(C)(=O)=O)c1             CCC(=O)Nc1c[c]cc(S(C)(=O)=O)c1 + [H]             473
methoxycarbonyl  COC(=O)CC(=O)Nc1cccc(S(C)(=O)=O)c1       COC(=O)CC(=O)Nc1c[c]cc(S(C)(=O)=O)c1 + [H]       473
trifluoromethyl  CS(=O)(=O)c1cccc(NC(=O)CC(F)(F)F)c1      CS(=O)(=O)c1c[c]cc(NC(=O)CC(F)(F)F)c1 + [H]      474
chloro           CS(=O)(=O)c1cccc(NC(=O)CCl)c1            CS(=O)(=O)c1c[c]cc(NC(=O)CCl)c1 + [H]            474
H                CC(=O)Nc1cccc(S(C)(=O)=O)c1              CC(=O)Nc1c[c]cc(S(C)(=O)=O)c1 + [H]              473
cyclopropyl      CS(=O)(=O)c1cccc(NC(=O)CC2CC2)c1         CS(=O)(=O)c1c[c]cc(NC(=O)CC2CC2)c1 + [H]         473
ethyl            CCCC(=O)Nc1cccc(S(C)(=O)=O)c1            CCCC(=O)Nc1c[c]cc(S(C)(=O)=O)c1 + [H]            473
bromo            CS(=O)(=O)c1cccc(NC(=O)CBr)c1            CS(=O)(=O)c1c[c]cc(NC(=O)CBr)c1 + [H]            474
carboxy          CS(=O)(=O)c1cccc(NC(=O)CC(=O)O)c1        CS(=O)(=O)c1c[c]cc(NC(=O)CC(=O)O)c1 + [H]        473
methoxy          COCC(=O)Nc1cccc(S(C)(=O)=O)c1            COCC(=O)Nc1c[c]cc(S(C)(=O)=O)c1 + [H]            473
dimethylamino    CN(C)CC(=O)Nc1cccc(S(C)(=O)=O)c1         CN(C)CC(=O)Nc1c[c]cc(S(C)(=O)=O)c1 + [H]         473
tert-butyl       CC(C)(C)CC(=O)Nc1cccc(S(C)(=O)=O)c1      CC(C)(C)CC(=O)Nc1c[c]cc(S(C)(=O)=O)c1 + [H]      473
ethynyl          C#CCC(=O)Nc1cccc(S(C)(=O)=O)c1           C#CCC(=O)Nc1c[c]cc(S(C)(=O)=O)c1 + [H]           473
amino            CS(=O)(=O)c1cccc(NC(=O)CN)c1             CS(=O)(=O)c1c[c]cc(NC(=O)CN)c1 + [H]             473

Deprotonation enthalpy

substituent             molecule                    product                         deprotonation enthalpy (kJ/mol)
bromo                   NC(=O)COC(=O)CBr            NC(=O)COC(=O)[CH-]Br            1455
phenyl                  NC(=O)COC(=O)Cc1ccccc1      NC(=O)COC(=O)[CH-]c1ccccc1      1435
methoxycarbonyl         COC(=O)CC(=O)OCC(N)=O       COC(=O)[CH-]C(=O)OCC(N)=O       1402
cyclopropyl             NC(=O)COC(=O)CC1CC1         NC(=O)COC(=O)[CH-]C1CC1         1488
mercapto                NC(=O)COC(=O)CS             NC(=O)COC(=O)[CH-]S             1455
dimethoxyphosphoryloxy  COP(=O)(OC)OCC(=O)OCC(N)=O  COP(=O)(OC)O[CH-]C(=O)OCC(N)=O  1479
hydroxy                 NC(=O)COC(=O)CO             NC(=O)COC(=O)[CH-]O             1483
fluoro                  NC(=O)COC(=O)CF             NC(=O)COC(=O)[CH-]F             1484
vinyl                   C=CCC(=O)OCC(N)=O           C=C[CH-]C(=O)OCC(N)=O           1437
cyano                   N#CCC(=O)OCC(N)=O           N#C[CH-]C(=O)OCC(N)=O           1379
tert-butyl              CC(C)(C)CC(=O)OCC(N)=O      CC(C)(C)[CH-]C(=O)OCC(N)=O      1486
methylthio              CSCC(=O)OCC(N)=O            CS[CH-]C(=O)OCC(N)=O            1460
methyl                  CCC(=O)OCC(N)=O             C[CH-]C(=O)OCC(N)=O             1499
formyl                  NC(=O)COC(=O)CC=O           NC(=O)COC(=O)[CH-]C=O           1376
carbamoyl               NC(=O)COC(=O)CC(N)=O        NC(=O)[CH-]C(=O)OCC(N)=O        1404
ethynyl                 C#CCC(=O)OCC(N)=O           C#C[CH-]C(=O)OCC(N)=O           1427
dimethylphosphoryl      CP(C)(=O)CC(=O)OCC(N)=O     CP(C)(=O)[CH-]C(=O)OCC(N)=O     1422
nitrosooxy              NC(=O)COC(=O)CON=O          NC(=O)COC(=O)[CH-]ON=O          1450
methylsulfonyl          CS(=O)(=O)CC(=O)OCC(N)=O    CS(=O)(=O)[CH-]C(=O)OCC(N)=O    1382
acetamido               CC(=O)NCC(=O)OCC(N)=O       CC(=O)N[CH-]C(=O)OCC(N)=O       1464
trifluoromethyl         NC(=O)COC(=O)CC(F)(F)F      NC(=O)COC(=O)[CH-]C(F)(F)F      1422
aminomethyl             NCCC(=O)OCC(N)=O            NC[CH-]C(=O)OCC(N)=O            1502
H                       CC(=O)OCC(N)=O              [CH2-]C(=O)OCC(N)=O             1498
ethyl                   CCCC(=O)OCC(N)=O            CC[CH-]C(=O)OCC(N)=O            1494
isopropyl               CC(C)CC(=O)OCC(N)=O         CC(C)[CH-]C(=O)OCC(N)=O         1496
chloro                  NC(=O)COC(=O)CCl            NC(=O)COC(=O)[CH-]Cl            1455
benzyl                  NC(=O)COC(=O)CCc1ccccc1     NC(=O)COC(=O)[CH-]Cc1ccccc1     1483
methoxy                 COCC(=O)OCC(N)=O            CO[CH-]C(=O)OCC(N)=O            1488
acetyl                  CC(=O)CC(=O)OCC(N)=O        CC(=O)[CH-]C(=O)OCC(N)=O        1391
acetoxy                 CC(=O)OCC(=O)OCC(N)=O       CC(=O)O[CH-]C(=O)OCC(N)=O       1484
amino                   NCC(=O)OCC(N)=O             N[CH-]C(=O)OCC(N)=O             1493
nitro                   NC(=O)COC(=O)C[N+](=O)[O-]  NC(=O)COC(=O)[CH-][N+](=O)[O-]  1356
dimethylamino           CN(C)CC(=O)OCC(N)=O         CN(C)[CH-]C(=O)OCC(N)=O         1493
hydroxymethyl           NC(=O)COC(=O)CCO            NC(=O)COC(=O)[CH-]CO            1472
carboxy                 NC(=O)COC(=O)CC(=O)O        NC(=O)COC(=O)[CH-]C(=O)O        1374